Conformers of O=C(O)[C@@H](O)C(=O)OCF, computed (isolated molecules, atoms numbered as in the SMILES, hydrogens last, from a machine-learned potential, ±0.4 kJ/mol)

conformer	shape	relative energy (kJ/mol)
1	O1-C2-O3-H11 -178°; O1-C2-C4-O5 177°; C2-C4-O5-H13 116°; C2-C4-C6-O7 -110°; C4-C6-O8-C9 -179°; hydrogen bond O3-H···O5 1.90 Å; hydrogen bond O5-H···O7 2.02 Å	0.00
2	O1-C2-O3-H11 -177°; O1-C2-C4-O5 172°; C2-C4-O5-H13 120°; C2-C4-C6-O7 -116°; C4-C6-O8-C9 -177°; hydrogen bond O3-H···O5 1.91 Å; hydrogen bond O5-H···O7 2.00 Å	2.15
3	O1-C2-O3-H11 -2°; O1-C2-C4-O5 -14°; C2-C4-O5-H13 28°; C2-C4-C6-O7 -87°; C4-C6-O8-C9 -175°; hydrogen bond O5-H···O1 2.17 Å	4.50
4	O1-C2-O3-H11 -3°; O1-C2-C4-O5 -7°; C2-C4-O5-H13 15°; C2-C4-C6-O7 -29°; C4-C6-O8-C9 177°; hydrogen bond O5-H···O1 2.09 Å	6.36
5	O1-C2-O3-H11 -180°; O1-C2-C4-O5 -179°; C2-C4-O5-H13 111°; C2-C4-C6-O7 -107°; C4-C6-O8-C9 -178°; hydrogen bond O3-H···O5 1.91 Å; hydrogen bond O5-H···O7 2.03 Å	8.17